Isomers of C5H6FNO2 (calculated, gas phase, 298.15 K, from a machine-learned potential, ±0.018 eV)

isomer	enthalpy above the lowest of these (eV)
CC(=O)[C@@H]1NC(=O)[C@H]1F	0.000
O=C1N[C@@H](F)[C@@H]1[C@H]1CO1	0.805
O=C1N[C@@H]([C@@H]2CO2)[C@H]1F	1.203